## Electron affinities of radicals, calculated (gas phase, 298.15 K, from a machine-learned potential, ±0.5 kcal/mol)

| radical | anion | electron affinity (kcal/mol) |
| --- | --- | --- |
| CC(=O)CCC(O)[C](O)S(C)=O | CC(=O)CCC(O)[C-](O)S(C)=O | 37.8 |
| O=C1[CH]CC(c2cccs2)N1 | O=C1[CH-]CC(c2cccs2)N1 | 37.9 |
| N#CCOC(=O)NC[NH] | N#CCOC(=O)NC[NH-] | 40.2 |
| N#C[CH]OC(=O)NCN | N#C[CH-]OC(=O)NCN | 43.8 |
| CSC[C](C)C=O | CSC[C-](C)C=O | 44.2 |
| CC#CC(C)[O] | CC#CC(C)[O-] | 48.3 |
| [CH2]S(=O)C(O)C(O)CCC(C)=O | [CH2-]S(=O)C(O)C(O)CCC(C)=O | 52.2 |
| CC(=O)[CH]CC(O)C(O)S(C)=O | CC(=O)[CH-]CC(O)C(O)S(C)=O | 63.2 |
| [CH2]C(=O)CCC(O)C(O)S(C)=O | [CH2-]C(=O)CCC(O)C(O)S(C)=O | 63.5 |
| O=C1CCC(c2cccs2)[N]1 | O=C1CCC(c2cccs2)[N-]1 | 68.6 |
| [O]Cc1cc([N+](=O)[O-])n[nH]1 | O=[N+]([O-])c1cc(C[O-])[nH]n1 | 73.3 |
| CC(=O)CCC([O])C(O)S(C)=O | CC(=O)CCC([O-])C(O)S(C)=O | 74.0 |
| COCNC(=O)[N][SiH3] | COCNC(=O)[N-][SiH3] | 76.5 |
| N#CCOC(=O)[N]CN | N#CCOC(=O)[N-]CN | 77.0 |
| O=[N+]([O-])C1=N[N]C(CO)=C1 | O=[N+]([O-])c1cc(CO)[n-]n1 | 97.8 |